**Effects of one substituent (calculated, isolated molecules, 298.15 K, machine-learned potential, ±0.03 eV)**

Bond dissociation enthalpy:

substituent: molecule | product | bond dissociation enthalpy (eV)
hydroxymethyl: COC(=O)CC(=O)c1cccc(CO)c1 | COC(=O)C[C]=O + OCc1c[c]ccc1 | 4.289
methylsulfonyl: COC(=O)CC(=O)c1cccc(S(C)(=O)=O)c1 | COC(=O)C[C]=O + CS(=O)(=O)c1c[c]ccc1 | 4.299
methylthio: COC(=O)CC(=O)c1cccc(SC)c1 | COC(=O)C[C]=O + CSc1c[c]ccc1 | 4.305
acetyl: COC(=O)CC(=O)c1cccc(C(C)=O)c1 | COC(=O)C[C]=O + CC(=O)c1c[c]ccc1 | 4.309
ethyl: CCc1cccc(C(=O)CC(=O)OC)c1 | CCc1c[c]ccc1 + COC(=O)C[C]=O | 4.310
hydroxy: COC(=O)CC(=O)c1cccc(O)c1 | COC(=O)C[C]=O + Oc1c[c]ccc1 | 4.311
methoxy: COC(=O)CC(=O)c1cccc(OC)c1 | COC(=O)C[C]=O + COc1c[c]ccc1 | 4.315
tert-butyl: COC(=O)CC(=O)c1cccc(C(C)(C)C)c1 | COC(=O)C[C]=O + CC(C)(C)c1c[c]ccc1 | 4.327

substituent: molecule | product | bond dissociation enthalpy (eV)
4-chlorophenyl: Nc1ccc(C=C=CCc2ccc(Cl)cc2)cc1 | Nc1ccc(C=C=C[CH]c2ccc(Cl)cc2)cc1 + [H] | 3.457
fluoro: Nc1ccc(C=C=CCF)cc1 | Nc1ccc(C=C=C[CH]F)cc1 + [H] | 3.803
cyanomethyl: N#CCCC=C=Cc1ccc(N)cc1 | N#CC[CH]C=C=Cc1ccc(N)cc1 + [H] | 3.805
tert-butyl: CC(C)(C)CC=C=Cc1ccc(N)cc1 | CC(C)(C)[CH]C=C=Cc1ccc(N)cc1 + [H] | 3.820
H: CC=C=Cc1ccc(N)cc1 | [CH2]C=C=Cc1ccc(N)cc1 + [H] | 3.859
trifluoromethyl: Nc1ccc(C=C=CCC(F)(F)F)cc1 | Nc1ccc(C=C=C[CH]C(F)(F)F)cc1 + [H] | 3.941

Proton affinity:

substituent: molecule | product | proton affinity (eV)
nitro: CC(C)c1cccc(C(=O)NC[N+](=O)[O-])c1 | CC(C)c1cccc(C(=[OH+])NC[N+](=O)[O-])c1 | 9.027
methylsulfonyl: CC(C)c1cccc(C(=O)NCS(C)(=O)=O)c1 | CC(C)c1cccc(C(=[OH+])NCS(C)(=O)=O)c1 | 9.361
formyl: CC(C)c1cccc(C(=O)NCC=O)c1 | CC(C)c1cccc(C(=[OH+])NCC=O)c1 | 9.448
amino: CC(C)c1cccc(C(=O)NCN)c1 | CC(C)c1cccc(C(=[OH+])NCN)c1 | 9.564
acetyl: CC(=O)CNC(=O)c1cccc(C(C)C)c1 | CC(=O)CNC(=[OH+])c1cccc(C(C)C)c1 | 9.579
hydroxymethyl: CC(C)c1cccc(C(=O)NCCO)c1 | CC(C)c1cccc(C(=[OH+])NCCO)c1 | 9.641
tert-butyl: CC(C)c1cccc(C(=O)NCC(C)(C)C)c1 | CC(C)c1cccc(C(=[OH+])NCC(C)(C)C)c1 | 9.659
acetamido: CC(=O)NCNC(=O)c1cccc(C(C)C)c1 | CC(=O)NCNC(=[OH+])c1cccc(C(C)C)c1 | 9.904